Bond dissociation enthalpy by substituent (computed, isolated molecules, 298.15 K, ±2 kJ/mol)

| substituent | molecule | product | bond dissociation enthalpy (kJ/mol) |
| --- | --- | --- | --- |
| tert-butyl | COC(=O)c1cnccc1C(C)(C)C | COC(=O)c1cnc[c]c1C(C)(C)C + [H] | 465 |
| methylthio | COC(=O)c1cnccc1SC | COC(=O)c1cnc[c]c1SC + [H] | 468 |
| cyclopropyl | COC(=O)c1cnccc1C1CC1 | COC(=O)c1cnc[c]c1C1CC1 + [H] | 469 |
| isopropyl | COC(=O)c1cnccc1C(C)C | COC(=O)c1cnc[c]c1C(C)C + [H] | 470 |
| dimethylamino | COC(=O)c1cnccc1N(C)C | COC(=O)c1cnc[c]c1N(C)C + [H] | 470 |
| methoxy | COC(=O)c1cnccc1OC | COC(=O)c1cnc[c]c1OC + [H] | 472 |
| vinyl | C=Cc1ccncc1C(=O)OC | C=Cc1[c]cncc1C(=O)OC + [H] | 473 |
| aminomethyl | COC(=O)c1cnccc1CN | COC(=O)c1cnc[c]c1CN + [H] | 474 |
| ethyl | CCc1ccncc1C(=O)OC | CCc1[c]cncc1C(=O)OC + [H] | 474 |
| benzyl | COC(=O)c1cnccc1Cc1ccccc1 | COC(=O)c1cnc[c]c1Cc1ccccc1 + [H] | 474 |
| methyl | COC(=O)c1cnccc1C | COC(=O)c1cnc[c]c1C + [H] | 474 |
| H | 3-methoxycarbonylpyridine, COC(=O)c1cccnc1 | COC(=O)c1c[c]cnc1 + [H] | 475 |
| acetamido | COC(=O)c1cnccc1NC(C)=O | COC(=O)c1cnc[c]c1NC(C)=O + [H] | 475 |
| phenyl | COC(=O)c1cnccc1-c1ccccc1 | COC(=O)c1cnc[c]c1-c1ccccc1 + [H] | 475 |
| hydroxymethyl | COC(=O)c1cnccc1CO | COC(=O)c1cnc[c]c1CO + [H] | 476 |
| acetyl | COC(=O)c1cnccc1C(C)=O | COC(=O)c1cnc[c]c1C(C)=O + [H] | 476 |
| amino | COC(=O)c1cnccc1N | COC(=O)c1cnc[c]c1N + [H] | 477 |
| mercapto | COC(=O)c1cnccc1S | COC(=O)c1cnc[c]c1S + [H] | 477 |
| carbamoyl | COC(=O)c1cnccc1C(N)=O | COC(=O)c1cnc[c]c1C(N)=O + [H] | 478 |
| methoxycarbonyl | COC(=O)c1ccncc1C(=O)OC | COC(=O)c1[c]cncc1C(=O)OC + [H] | 479 |
| bromo | COC(=O)c1cnccc1Br | COC(=O)c1cnc[c]c1Br + [H] | 479 |
| trifluoromethyl | COC(=O)c1cnccc1C(F)(F)F | COC(=O)c1cnc[c]c1C(F)(F)F + [H] | 480 |
| carboxy | COC(=O)c1cnccc1C(=O)O | COC(=O)c1cnc[c]c1C(=O)O + [H] | 480 |
| ethynyl | C#Cc1ccncc1C(=O)OC | C#Cc1[c]cncc1C(=O)OC + [H] | 480 |
| chloro | COC(=O)c1cnccc1Cl | COC(=O)c1cnc[c]c1Cl + [H] | 482 |
| cyano | COC(=O)c1cnccc1C#N | COC(=O)c1cnc[c]c1C#N + [H] | 482 |
| acetoxy | COC(=O)c1cnccc1OC(C)=O | COC(=O)c1cnc[c]c1OC(C)=O + [H] | 484 |
| methylsulfonyl | COC(=O)c1cnccc1S(C)(=O)=O | COC(=O)c1cnc[c]c1S(C)(=O)=O + [H] | 484 |
| formyl | COC(=O)c1cnccc1C=O | COC(=O)c1cnc[c]c1C=O + [H] | 484 |
| hydroxy | COC(=O)c1cnccc1O | COC(=O)c1cnc[c]c1O + [H] | 484 |
| fluoro | COC(=O)c1cnccc1F | COC(=O)c1cnc[c]c1F + [H] | 485 |
| nitro | COC(=O)c1cnccc1[N+](=O)[O-] | COC(=O)c1cnc[c]c1[N+](=O)[O-] + [H] | 486 |